Conformers of C[Si](C)(C)[C@@H]1CC[C@H](C(N)=O)CC1, computed (gas phase, atoms numbered as in the SMILES, hydrogens last, ±0.1 kcal/mol)

conformer	shape	ΔE (kcal/mol)
1	C1-Si2-C5-C6 -60°; C7-C8-C9-N10 51°; C8-C9-N10-H29 10°; Si2 on C5 equatorial; C9 on C8 axial	0.00
2	C1-Si2-C5-C6 -74°; C7-C8-C9-N10 117°; C8-C9-N10-H29 -178°; Si2 on C5 axial; C9 on C8 equatorial	0.85
3	C1-Si2-C5-C6 -61°; C7-C8-C9-N10 -63°; C8-C9-N10-H29 177°; Si2 on C5 axial; C9 on C8 equatorial	2.25
4	C1-Si2-C5-C6 62°; C7-C8-C9-N10 -68°; C8-C9-N10-H29 10°; Si2 on C5 equatorial; C9 on C8 axial	3.29